Isomers (calculated, isolated molecules, 298.15 K):

C14H25ClN2O4S (±4 kJ/mol):

isomer: relative enthalpy (kJ/mol)
- CO[C@@H]1[C@@H]2[C@H](OC3CCCC3)CN[C@]2(Cl)CC[C@H]1S(N)(=O)=O: 81.4
- CS(=O)(=O)[C@@]1(Cl)CCCCC[C@@H]1[C@@H](O)[C@H]1NCC[C@@H]1C(N)=O: 0.0
- CCOCCOC(=O)[C@@]1(C)N[C@H](C(N)=O)S[C@@H](Cl)[C@@H]1C(C)C: 8.3

C16H22BrFN4O (±1.4 kJ/mol):

- CC(C)[C@@]12CCC[C@@]1(F)N[C@H](/C=C/c1nnno1)[C@H](/C=C\Br)C2: 0.0
- CC(C)[C@@]12CCC[C@@]1(F)N[C@H](/C=C/c1nnno1)[C@H](/C=C/Br)C2: 7.1
- CC(C)[C@@]12CCC[C@@]1(F)N[C@H](/C=C\c1nnno1)[C@H](/C=C\Br)C2: 2.1
- CC(C)[C@@]12CCC[C@@]1(F)N[C@@H](/C=C/c1nnno1)[C@@H](/C=C\Br)C2: 7.8

C12H12F2O3 (±1.1 kJ/mol):

- COc1ccc(/C(O)=C\C(=O)CC(F)F)cc1: 55.6
- COc1ccc(/C(O)=C/C(=O)CC(F)F)cc1: 0.0

C10H16OS (±0.9 kJ/mol):

- C=C[C@@H](C=O)S/C=C/C(C)(C)C: 0.0
- C=C[C@@H](C=O)S/C=C\C(C)(C)C: 10.3

C16H19NOS (±1.2 kJ/mol):

- N#Cc1ccc(O)cc1S[C@@H]1CCC[C@H]2CC[C@H]2C1: 3.2
- N#Cc1ccc(O)cc1S[C@@H]1CCC[C@@H]2CC[C@@H]2C1: 0.0
- N#Cc1ccc(O)cc1S[C@@H]1CCC[C@@H]2CC[C@H]2C1: 4.0
- N#Cc1ccc(O)cc1S[C@@H]1CCC[C@H]2CC[C@@H]2C1: 4.3

C14H18F3N3O3 (±1.4 kJ/mol):

- CCOc1nnccc1C(=O)[C@@H]1CNC[C@H](OC(F)(F)F)[C@@H]1C: 10.0
- CCOc1nnccc1C(=O)[C@@H]1CNC[C@H](OC(F)(F)F)[C@H]1C: 0.0
- CCOc1nnccc1C(=O)[C@@H]1CNC[C@@H](OC(F)(F)F)[C@H]1C: 6.8
- CCOc1nnccc1C(=O)[C@@H]1CNC[C@@H](OC(F)(F)F)[C@@H]1C: 27.4

C7H10BNO (±1.9 kJ/mol):

- Nc1ccc(BCO)cc1: 95.4
- COCBc1ccncc1: 180.6
- COBCc1ccncc1: 0.0

C12H22FN2P (±1.1 kJ/mol):

- CP(C)[C@@H]1CCCC[C@@H]2[C@H]1NCN2/C=C/F: 3.4
- CP(C)[C@@H]1CCCC[C@@H]2[C@@H]1NCN2/C=C\F: 7.9
- CP(C)[C@@H]1CCCC[C@@H]2[C@H]1NCN2/C=C\F: 0.0
- CP(C)[C@@H]1CCCC[C@@H]2[C@@H]1NCN2/C=C/F: 12.7